## Enthalpies of isomers of C5H11FO3 (computed, gas phase, 298.15 K, ±0.008 eV)

isomer: enthalpy above the lowest of these (eV)
OC[C@@H](O)[C@H](O)CCF: 0.000
OC[C@@H](O)[C@@H](O)CCF: 0.035